Calculated acidities (isolated molecules, 298.15 K, machine-learned potential, ±0.5 kcal/mol)

O=C(C=CCBr)CC(F)(F)F

ion formed: atom | deprotonation enthalpy (kcal/mol)
O=C(C=CCBr)[CH-]C(F)(F)F: C | 340.2

O=C(C=CCBr)CC1CC1

O=C(C=CCBr)[CH-]C1CC1: C | 351.9

O=C(C=CCBr)CCc1ccccc1

O=C(C=CCBr)[CH-]Cc1ccccc1: C | 348.8

O=C(C=CCBr)CCl

O=C(C=CCBr)[CH-]Cl: C | 347.6

O=C(C=CCBr)CS

O=C(C=CCBr)C[S-]: S | 337.4
O=C(C=CCBr)[CH-]S: C | 346.9

O=C(C=CCBr)C[N+](=O)[O-]

O=C(C=CCBr)[CH-][N+](=O)[O-]: C | 325.5

O=C(C=CCC(F)(F)F)CC1CC1

O=C(C=CCC(F)(F)F)[CH-]C1CC1: C | 351.6

O=C(C=CCC(F)(F)F)CCc1ccccc1

O=C(C=CCC(F)(F)F)[CH-]Cc1ccccc1: C | 349.0

O=C(C=CCC(F)(F)F)CCl

O=C(C=CCC(F)(F)F)[CH-]Cl: C | 347.0

O=C(C=CCC(F)(F)F)CF

O=C(C=CCC(F)(F)F)[CH-]F: C | 350.7

O=C(C=CCC(F)(F)F)CO

O=C(C=CCC(F)(F)F)[CH-]O: C | 345.9
O=C(C=CCC(F)(F)F)C[O-]: O | 362.2

O=C(C=CCC(F)(F)F)CS

O=C(C=CCC(F)(F)F)C[S-]: S | 337.4
O=C(C=CCC(F)(F)F)[CH-]S: C | 346.7